Tautomers, computed (isolated molecules, 298.15 K, ±1.9 kJ/mol)

tautomer A	tautomer B	ΔH (A to B) (kJ/mol)	ΔG (A to B) (kJ/mol)
Cc1nccc(-c2ccccc2)n1	C=C1N=CC=C(c2ccccc2)N1	103	105
Cc1nccc(-c2ccccc2)n1	C=C1N=C(c2ccccc2)C=CN1	101	102
Cc1nccc(C#N)n1	C=C1N=CC=C(C#N)N1	103	103
Cc1nccc(C#N)n1	C=C1N=C(C#N)C=CN1	97	98
Cc1nccc(C(C)C)n1	CC1=NC(=C(C)C)C=CN1	75	70
Cc1nccc(C(C)C)n1	C=C1N=CC=C(C(C)C)N1	104	105
Cc1nccc(C(C)C)n1	CC1=NC=CC(=C(C)C)N1	72	70
Cc1nccc(C(C)C)n1	C=C1N=C(C(C)C)C=CN1	102	103
Cc1nccc(C2CC2)n1	C=C1N=CC=C(C2CC2)N1	112	113
Cc1nccc(C2CC2)n1	C=C1N=C(C2CC2)C=CN1	102	103
Cc1nccc(N(C)C)n1	C=C1N=C(N(C)C)C=CN1	99	101
Cc1nccc(N(C)C)n1	C=C1N=CC=C(N(C)C)N1	124	126
Cc1nccc(O)n1	C=C1NC=CC(=O)N1	59	59
Cc1nccc(O)n1	C=C1N=C(O)C=CN1	93	95
Cc1nccc(O)n1	C=C1N=CC=C(O)N1	126	127